# Bond dissociation enthalpies of COC(=O)c1cc(C(C)(C)C)ccn1, computed (isolated molecules, 298.15 K, from a machine-learned potential, ±0.03 eV)

bond: radicals formed, bond dissociation enthalpy (eV)
C-C: COC(=O)c1cc([C](C)C)ccn1 + [CH3], 3.305
C-O: [CH3] + CC(C)(C)c1ccnc(C([O])=O)c1, 3.779
C-H: [CH2]OC(=O)c1cc(C(C)(C)C)ccn1 + [H], 4.292
C-C: COC(=O)c1c[c]ccn1 + C[C](C)C, 4.316
C-O: C[O] + CC(C)(C)c1ccnc([C]=O)c1, 4.351
C-C: CO[C]=O + CC(C)(C)c1c[c]ncc1, 4.356
C-H: [CH2]C(C)(C)c1ccnc(C(=O)OC)c1 + [H], 4.436
C-H: COC(=O)c1cc(C(C)(C)C)c[c]n1 + [H], 4.650
C-H: COC(=O)c1cc(C(C)(C)C)[c]cn1 + [H], 4.874
C-H: COC(=O)c1[c]c(C(C)(C)C)ccn1 + [H], 4.925